Bonds broken and formed (calculated, gas phase, 298.15 K, bond dissociation enthalpies in kJ/mol, ±1.9 kJ/mol):

C=C(C)N1C=CCC1 + hydrogen bromide (Br) → BrN1C=CCC1 + propene (C=CC): ΔH 112 kJ/mol
  broken: N-C in C=C(C)N1C=CCC1 328, Br-H in hydrogen bromide (Br) 365
  formed: N-Br in BrN1C=CCC1 131, C-H in propene (C=CC) 450

CCN1C=CCC1 + hydrogen chloride (Cl) → chloromethane (CCl) + CN1C=CCC1: ΔH 37 kJ/mol
  broken: C-C in CCN1C=CCC1 338, Cl-H in hydrogen chloride (Cl) 431
  formed: C-Cl in chloromethane (CCl) 350, C-H in CN1C=CCC1 382

CN1C=CCC1 + chlorine (ClCl) → ClN1C=CCC1 + chloromethane (CCl): ΔH -9 kJ/mol
  broken: N-C in CN1C=CCC1 271, Cl-Cl in chlorine (ClCl) 242
  formed: N-Cl in ClN1C=CCC1 172, C-Cl in chloromethane (CCl) 350